Enthalpies of isomers, computed (gas phase, 298.15 K, from a machine-learned potential, ±0.7 kcal/mol)

C11H13NO3:

isomer,ΔH relative to the lowest isomer listed (kcal/mol)
CC(=O)NC[C@H](C(=O)O)c1ccccc1,0.0
COC(=O)CNC(=O)Cc1ccccc1,12.7
CC(=O)COC(=O)[C@H](N)c1ccccc1,25.3
COCOC(=O)/C=C/c1ccc(N)cc1,38.5
Nc1ccc(C(=O)/C=C\[C@H](O)CO)cc1,40.2
CO/C=N/OC(=O)Cc1ccc(C)cc1,66.5

C5H7N5O4S:

isomer,ΔH relative to the lowest isomer listed (kcal/mol)
Nc1ncnc(O)c1/C(=N\O)S(N)(=O)=O,0.0
O=C(NS(=O)(=O)c1nnn[nH]1)[C@H]1C[C@H]1O,35.2